Geometry (calculated, gas phase, Å, at the energy minimum):

35
C12H17N3O3
O -3.268 -3.058 -5.462
C -2.730 -0.652 -2.198
H -3.867 -1.365 -3.890
H 3.264 2.781 0.760
C 3.431 1.411 2.984
H 1.270 0.119 3.228
C -1.358 0.111 -0.253
C -0.593 1.965 3.242
H 0.373 2.454 3.327
H 1.808 2.001 0.131
H -1.394 2.686 3.360
H 0.311 -1.800 -1.274
N 2.266 1.571 2.130
H -2.179 -0.059 0.451
H 4.025 2.322 2.961
C -0.813 -2.517 -2.960
N -0.079 -0.113 0.392
H -3.474 0.075 -1.901
H 4.069 0.573 2.666
H 1.955 -0.496 1.715
H -0.088 -3.249 -3.277
C 0.145 0.536 1.459
C -0.598 -1.710 -1.849
C 2.680 1.863 0.766
C -1.992 -2.371 -3.670
H -1.447 1.157 -0.563
N -2.227 -3.221 -4.842
H 3.114 1.231 4.011
H -0.697 1.189 3.999
C -2.962 -1.447 -3.308
H 3.291 1.054 0.339
C -1.551 -0.774 -1.458
O -1.369 -4.043 -5.130
C 1.454 0.362 2.179
O -0.769 1.414 1.935
SMILES: CO/C(CN(C)C)=N\Cc1ccc([N+](=O)[O-])cc1

15
C6H6O3
C -0.589 -0.087 -2.063
H 0.829 -2.063 3.027
O 0.587 -1.221 1.214
H -0.876 -1.912 2.515
C 0.035 0.971 -1.657
H -1.305 -0.583 -2.690
C 0.267 2.412 -1.721
O -1.260 -0.003 0.807
O 1.044 2.987 -0.997
C 0.096 -1.428 2.543
C 0.374 -0.290 -0.919
H 0.006 -0.478 3.063
C -0.209 -0.468 0.443
H -0.321 2.947 -2.481
H 1.323 -0.783 -1.085
SMILES: COC(=O)[C@H]1C=C1C=O